Bonds broken and formed (computed, isolated molecules, 298.15 K, bond dissociation enthalpies in kcal/mol, ±0.6 kcal/mol)

COC(=O)CC(=O)OOC(C)=O + [H][H] (hydrogen) -> CO (methanol) + CC(=O)OOC(=O)CC=O: ΔH 9.6 kcal/mol
  broken: O-C in COC(=O)CC(=O)OOC(C)=O 100.8, H-H in [H][H] (hydrogen) 104.1
  formed: O-H in CO (methanol) 104.7, C-H in CC(=O)OOC(=O)CC=O 90.6

CS(=O)(=O)c1cccc(C=CCS)c1 + ClCl (chlorine) -> CS(=O)(=O)c1ccc(Cl)c(C=CCS)c1 + Cl (hydrogen chloride): ΔH -28.3 kcal/mol
  broken: C-H in CS(=O)(=O)c1cccc(C=CCS)c1 112.5, Cl-Cl in ClCl (chlorine) 57.8
  formed: C-Cl in CS(=O)(=O)c1ccc(Cl)c(C=CCS)c1 95.6, H-Cl in Cl (hydrogen chloride) 103.0